**Enthalpies of homolysis (computed, isolated molecules, 298.15 K, machine-learned potential, ±0.5 kcal/mol)**

**Cc1nn[nH]c1CO**

bond	radicals formed	enthalpy of homolysis (kcal/mol)
C-C	[CH3] + OCc1[c]nn[nH]1	111.8
C-C	Cc1[c][nH]nn1 + [CH2]O	108.4
O-H	Cc1nn[nH]c1C[O] + [H]	105.9
N-H	CC1=C(CO)[N]N=N1 + [H]	102.2
C-H	[CH2]c1nn[nH]c1CO + [H]	92.1
C-H	Cc1nn[nH]c1[CH]O + [H]	83.9
C-O	[CH2]c1[nH]nnc1C + [OH]	80.7

**CC(=O)CC(C)(C)CO**

bond	radicals formed	enthalpy of homolysis (kcal/mol)
O-H	CC(=O)CC(C)(C)C[O] + [H]	105.7
C-H	[CH2]C(C)(CO)CC(C)=O + [H]	102.1
C-O	[CH2]C(C)(C)CC(C)=O + [OH]	97.7
C-H	[CH2]C(=O)CC(C)(C)CO + [H]	97.1
C-H	CC(=O)[CH]C(C)(C)CO + [H]	94.7
C-H	CC(=O)CC(C)(C)[CH]O + [H]	94.3
C-C	C[C](CO)CC(C)=O + [CH3]	87.2
C-C	[CH3] + CC(C)(CO)C[C]=O	85.6
C-C	C[C](C)CC(C)=O + [CH2]O	85.5
C-C	C[C]=O + [CH2]C(C)(C)CO	85.2
C-C	[CH2]C(C)=O + C[C](C)CO	83.4

**OC(F)C(O)CF**

bond	radicals formed	enthalpy of homolysis (kcal/mol)
C-F	O[CH]C(O)CF + [F]	116.5
C-F	[CH2]C(O)C(O)F + [F]	111.8
O-H	[O]C(CF)C(O)F + [H]	108.4
C-O	[OH] + OC([CH]F)CF	106.2
O-H	[O]C(F)C(O)CF + [H]	105.8
C-H	OC(F)C(O)[CH]F + [H]	101.2
C-H	O[C](F)C(O)CF + [H]	99.4
C-O	OC(F)[CH]CF + [OH]	97.4
C-H	O[C](CF)C(O)F + [H]	96.5
C-C	O[CH]C(O)F + [CH2]F	88.5
C-C	O[CH]F + O[CH]CF	88.3